Reaction enthalpies from bond strengths (computed, gas phase, 298.15 K, bond dissociation enthalpies in kJ/mol, from a machine-learned potential, ±1.8 kJ/mol)

O=CC(=O)S + CCl → CC(=O)S + O=CCl; broken C-C in O=CC(=O)S 291.8, C-Cl in CCl 349.7; formed C-C in CC(=O)S 343.0, C-Cl in O=CCl 347.1; ΔH 641.5 - 690.1 = -48.6 kJ/mol